Bond dissociation enthalpies, calculated (gas phase, 298.15 K, from a machine-learned potential, ±1.8 kJ/mol):

S=C=NCc1cccs1:

bond: radicals formed; bond dissociation enthalpy (kJ/mol)
C-N: [N]=C=S + [CH2]c1cccs1; 241
C-C: [CH2]N=C=S + [c]1cccs1; 406
C-H: S=C=N[CH]c1cccs1 + hydrogen atom, [H]; 324
C-H: S=C=NCc1[c]ccs1 + hydrogen atom, [H]; 484
C-H: S=C=NCc1c[c]cs1 + hydrogen atom, [H]; 485
C-H: S=C=NCc1cc[c]s1 + hydrogen atom, [H]; 493

C#CCN=[N+]=[N-]:

C-C: [C]#C + [CH2]N=[N+]=[N-]; 476
C-N: C#C[CH2] + [N]=[N+]=[N-]; 244
C-H: [C]#CCN=[N+]=[N-] + hydrogen atom, [H]; 559
C-H: C#C[CH]N=[N+]=[N-] + hydrogen atom, [H]; 339

C=C(C)CN=[N+]=[N-]:

C-C: C=[C]CN=[N+]=[N-] + methyl radical, [CH3]; 422
C-C: C=[C]C + [CH2]N=[N+]=[N-]; 379
C-N: [CH2]C(=C)C + [N]=[N+]=[N-]; 248
C-H: [CH]=C(C)CN=[N+]=[N-] + hydrogen atom, [H]; 470
C-H: [CH2]C(=C)CN=[N+]=[N-] + hydrogen atom, [H]; 374
C-H: C=C(C)[CH]N=[N+]=[N-] + hydrogen atom, [H]; 340

C=CCCN=[N+]=[N-]:

C-C: vinyl radical, [CH]=C + [CH2]CN=[N+]=[N-]; 424
C-C: allyl radical, [CH2]C=C + [CH2]N=[N+]=[N-]; 280
C-N: [CH2]CC=C + [N]=[N+]=[N-]; 304
C-H: [CH]=CCCN=[N+]=[N-] + hydrogen atom, [H]; 465
C-H: C=[C]CCN=[N+]=[N-] + hydrogen atom, [H]; 452
C-H: C=C[CH]CN=[N+]=[N-] + hydrogen atom, [H]; 361
C-H: C=CC[CH]N=[N+]=[N-] + hydrogen atom, [H]; 378

CC#CCN=[N+]=[N-]:

C-C: methyl radical, [CH3] + [C]#CCN=[N+]=[N-]; 530
C-C: [C]#CC + [CH2]N=[N+]=[N-]; 477
C-N: [CH2]C#CC + [N]=[N+]=[N-]; 246
C-H: [CH2]C#CCN=[N+]=[N-] + hydrogen atom, [H]; 383
C-H: CC#C[CH]N=[N+]=[N-] + hydrogen atom, [H]; 338

CC(=O)CN=[N+]=[N-]:

C-C: methyl radical, [CH3] + [N-]=[N+]=NC[C]=O; 355
C-C: acetyl radical, C[C]=O + [CH2]N=[N+]=[N-]; 307
C-N: [CH2]C(C)=O + [N]=[N+]=[N-]; 271
C-H: [CH2]C(=O)CN=[N+]=[N-] + hydrogen atom, [H]; 404
C-H: CC(=O)[CH]N=[N+]=[N-] + hydrogen atom, [H]; 336

CC(=O)OCN=[N+]=[N-]:

C-C: methyl radical, [CH3] + [N-]=[N+]=NCO[C]=O; 400
C-O: acetyl radical, C[C]=O + [N-]=[N+]=NC[O]; 412
C-O: CC([O])=O + [CH2]N=[N+]=[N-]; 342
C-N: [CH2]OC(C)=O + [N]=[N+]=[N-]; 305
C-H: [CH2]C(=O)OCN=[N+]=[N-] + hydrogen atom, [H]; 413
C-H: CC(=O)O[CH]N=[N+]=[N-] + hydrogen atom, [H]; 391

CC(C)(C)CN=[N+]=[N-]:

C-C: methyl radical, [CH3] + C[C](C)CN=[N+]=[N-]; 369
C-C: tert-butyl radical, C[C](C)C + [CH2]N=[N+]=[N-]; 333
C-N: [CH2]C(C)(C)C + [N]=[N+]=[N-]; 308
C-H: [CH2]C(C)(C)CN=[N+]=[N-] + hydrogen atom, [H]; 429
C-H: CC(C)(C)[CH]N=[N+]=[N-] + hydrogen atom, [H]; 384